Reaction energies, calculated (isolated molecules, 298.15 K, ±0.6 kcal/mol):

reaction,type,reaction enthalpy (kcal/mol),ΔG (kcal/mol)
ON=CCc1nnon1 + methane (C) = C=NO + CCc1nnon1,exchange of groups with methane,4.4,2.5
ON=CCc1nnon1 + hydrogen ([H][H]) = ONCCc1nnon1,hydrogenation of the C=N bond,-16.8,-7.9
ON=CCc1nnsn1 + hydrogen ([H][H]) = ONCCc1nnsn1,hydrogenation of the C=N bond,-16.8,-7.5
ON=CN1CCC1S + chlorine (ClCl) = ON=CN1C(S)CC1Cl + hydrogen chloride (Cl),chlorination of a saturated carbon,-31.5,-31.3
ON=CN1CCC1S + chlorine (ClCl) = ON=CN1CCC1(S)Cl + hydrogen chloride (Cl),chlorination of a saturated carbon,-31.1,-30.5